Enthalpies of homolysis (computed, isolated molecules, 298.15 K, some bonds left out, ±0.02 eV)

**C=Cc1cc(N(C)C)nc([N+](=O)[O-])n1**

bond: radicals formed, enthalpy of homolysis (eV)
C-C: [CH]=C + CN(C)c1c[c]nc([N+](=O)[O-])n1, 5.002
C-N: C=Cc1c[c]nc([N+](=O)[O-])n1 + C[N]C, 4.501
C-N: C=Cc1cc([N]C)nc([N+](=O)[O-])n1 + [CH3], 3.551
C-H: [CH]=Cc1cc(N(C)C)nc([N+](=O)[O-])n1 + [H], 4.934
C-H: C=[C]c1cc(N(C)C)nc([N+](=O)[O-])n1 + [H], 4.684
C-H: C=Cc1[c]c(N(C)C)nc([N+](=O)[O-])n1 + [H], 4.927
C-H: [CH2]N(C)c1cc(C=C)nc([N+](=O)[O-])n1 + [H], 3.987

**C=Cc1cc(N)nc(C(=O)OC)n1**

C-C: [CH]=C + COC(=O)c1n[c]cc(N)n1, 4.925
C-N: C=Cc1c[c]nc(C(=O)OC)n1 + [NH2], 4.688
C-C: C=Cc1cc(N)n[c]n1 + CO[C]=O, 4.223
C-O: C=Cc1cc(N)nc([C]=O)n1 + C[O], 4.262
C-O: C=Cc1cc(N)nc(C([O])=O)n1 + [CH3], 3.704
C-H: [CH]=Cc1cc(N)nc(C(=O)OC)n1 + [H], 4.883
C-H: C=[C]c1cc(N)nc(C(=O)OC)n1 + [H], 4.818
C-H: C=Cc1[c]c(N)nc(C(=O)OC)n1 + [H], 4.955
N-H: C=Cc1cc([NH])nc(C(=O)OC)n1 + [H], 4.387
C-H: [CH2]OC(=O)c1nc(N)cc(C=C)n1 + [H], 4.290

**C=Cc1cc(N)nc(C=C)n1**

C-C: [CH]=C + C=Cc1n[c]cc(N)n1, 4.886
C-N: C=Cc1c[c]nc(C=C)n1 + [NH2], 4.639
C-C: C=Cc1cc(N)n[c]n1 + [CH]=C, 4.944
C-H: [CH]=Cc1cc(N)nc(C=C)n1 + [H], 4.851
C-H: C=[C]c1cc(N)nc(C=C)n1 + [H], 4.810
C-H: C=Cc1[c]c(N)nc(C=C)n1 + [H], 4.961
N-H: C=Cc1cc([NH])nc(C=C)n1 + [H], 4.348
C-H: C=[C]c1nc(N)cc(C=C)n1 + [H], 4.872
C-H: [CH]=Cc1nc(N)cc(C=C)n1 + [H], 4.878

**C=Cc1cc(NC(C)=O)nc(N(C)C)n1**

C-C: [CH]=C + CC(=O)Nc1c[c]nc(N(C)C)n1, 4.880
C-N: C=Cc1c[c]nc(N(C)C)n1 + CC([NH])=O, 4.802
C-N: C=Cc1cc([NH])nc(N(C)C)n1 + C[C]=O, 3.935
C-C: C=Cc1cc(N[C]=O)nc(N(C)C)n1 + [CH3], 3.837
C-N: C=Cc1cc(NC(C)=O)n[c]n1 + C[N]C, 4.432
C-N: C=Cc1cc(NC(C)=O)nc([N]C)n1 + [CH3], 3.594
C-H: [CH]=Cc1cc(NC(C)=O)nc(N(C)C)n1 + [H], 4.855
C-H: C=[C]c1cc(NC(C)=O)nc(N(C)C)n1 + [H], 4.828
C-H: C=Cc1[c]c(NC(C)=O)nc(N(C)C)n1 + [H], 5.026
N-H: C=Cc1cc([N]C(C)=O)nc(N(C)C)n1 + [H], 4.665
C-H: [CH2]C(=O)Nc1cc(C=C)nc(N(C)C)n1 + [H], 4.245
C-H: [CH2]N(C)c1nc(C=C)cc(NC(C)=O)n1 + [H], 3.961

**C=Cc1cc(S)nc(O)n1**

C-C: [CH]=C + Oc1n[c]cc(S)n1, 4.941
C-S: C=Cc1c[c]nc(O)n1 + [SH], 3.736
C-O: C=Cc1cc(S)n[c]n1 + [OH], 5.112
C-H: [CH]=Cc1cc(S)nc(O)n1 + [H], 4.855
C-H: C=[C]c1cc(S)nc(O)n1 + [H], 4.654
C-H: C=Cc1[c]c(S)nc(O)n1 + [H], 5.043
S-H: C=Cc1cc([S])nc(O)n1 + [H], 3.859
O-H: C=Cc1cc(S)nc([O])n1 + [H], 4.493

**C=Cc1cc(SC)nc(N)n1**

C-C: [CH]=C + CSc1c[c]nc(N)n1, 4.897
C-S: C=Cc1c[c]nc(N)n1 + C[S], 3.693
C-S: C=Cc1cc([S])nc(N)n1 + [CH3], 3.325
C-N: C=Cc1cc(SC)n[c]n1 + [NH2], 4.791
C-H: [CH]=Cc1cc(SC)nc(N)n1 + [H], 4.878
C-H: C=[C]c1cc(SC)nc(N)n1 + [H], 4.665
C-H: C=Cc1[c]c(SC)nc(N)n1 + [H], 5.034
C-H: [CH2]Sc1cc(C=C)nc(N)n1 + [H], 4.114
N-H: C=Cc1cc(SC)nc([NH])n1 + [H], 4.507

**C=Cc1nc(Br)cc(C=O)n1**

C-C: [CH]=C + O=Cc1cc(Br)n[c]n1, 5.063
C-Br: C=Cc1n[c]cc(C=O)n1 + [Br], 3.320
C-C: C=Cc1n[c]cc(Br)n1 + [CH]=O, 3.972
C-H: [CH]=Cc1nc(Br)cc(C=O)n1 + [H], 4.891
C-H: C=[C]c1nc(Br)cc(C=O)n1 + [H], 4.895
C-H: C=Cc1nc(Br)[c]c(C=O)n1 + [H], 5.107
C-H: C=Cc1nc(Br)cc([C]=O)n1 + [H], 4.071

**C=Cc1nc(C(C)C)cc(N(C)C)n1**

C-C: [CH]=C + CC(C)c1cc(N(C)C)n[c]n1, 4.915
C-C: C=Cc1n[c]cc(N(C)C)n1 + C[CH]C, 4.257
C-C: C=Cc1nc([CH]C)cc(N(C)C)n1 + [CH3], 3.404
C-N: C=Cc1n[c]cc(C(C)C)n1 + C[N]C, 4.262
C-N: C=Cc1nc([N]C)cc(C(C)C)n1 + [CH3], 3.409
C-H: [CH]=Cc1nc(C(C)C)cc(N(C)C)n1 + [H], 4.866
C-H: C=[C]c1nc(C(C)C)cc(N(C)C)n1 + [H], 4.739
C-H: C=Cc1nc([C](C)C)cc(N(C)C)n1 + [H], 3.785
C-H: [CH2]C(C)c1cc(N(C)C)nc(C=C)n1 + [H], 4.427
C-H: C=Cc1nc(C(C)C)[c]c(N(C)C)n1 + [H], 4.871
C-H: [CH2]N(C)c1cc(C(C)C)nc(C=C)n1 + [H], 3.947